## Bond lengths and angles (computed, gas phase, atoms numbered as in the SMILES, hydrogens last)

### CC(=O)Nc1nnnc(CC[C@H](C)C2CCCCC2)c1S(N)(=O)=O

bond	length (Å)
C1-C2	1.500
C2=O3	1.214
C2-N4	1.378
N4-C5	1.387
C5:N6	1.341
N6:N7	1.310
N7:N8	1.316
N8:C9	1.344
C9-C10	1.496
C10-C11	1.536
C11-C12	1.534
C12-C13	1.526
C12-C14	1.541
C14-C15	1.532
C15-C16	1.527
C16-C17	1.524
C17-C18	1.524
C18-C19	1.525
C9:C20	1.399
C20-S21	1.782
S21-N22	1.626
S21=O23	1.424
S21=O24	1.427
C20:C5	1.392
C19-C14	1.528
C1-H25	1.084
C1-H26	1.090
C1-H27	1.088
N4-H28	1.008
C10-H29	1.084
C10-H30	1.087
C11-H31	1.091
C11-H32	1.094
C12-H33	1.096
C13-H34	1.091
C13-H35	1.091
C13-H36	1.090
C14-H37	1.099
C15-H38	1.092
C15-H39	1.091
C16-H40	1.095
C16-H41	1.091
C17-H42	1.094
C17-H43	1.091
C18-H44	1.091
C18-H45	1.094
C19-H46	1.093
C19-H47	1.095
N22-H48	1.010
N22-H49	1.013

angle	value (degrees)
C1-C2-O3	123.3
C1-C2-N4	114.3
O3-C2-N4	122.3
C2-N4-C5	124.4
N4-C5-N6	112.5
N4-C5-C20	126.2
N6-C5-C20	121.3
C5-N6-N7	120.3
N6-N7-N8	121.0
N7-N8-C9	120.7
N8-C9-C10	113.8
N8-C9-C20	120.5
C10-C9-C20	125.5
C9-C10-C11	108.4

### CO[C@](O)(CC(C)=O)S(C)(=O)=O

bond	length (Å)
C1-O2	1.424
O2-C3	1.386
C3-O4	1.380
C3-C5	1.533
C5-C6	1.520
C6-C7	1.494
C6=O8	1.218
C3-S9	1.841
S9-C10	1.761
S9=O11	1.433
S9=O12	1.439
C1-H13	1.087
C1-H14	1.091
C1-H15	1.084
O4-H16	0.977
C5-H17	1.091
C5-H18	1.089
C7-H19	1.085
C7-H20	1.090
C7-H21	1.090
C10-H22	1.085
C10-H23	1.085
C10-H24	1.087

angle	value (degrees)
C1-O2-C3	115.1
O2-C3-O4	110.7
O2-C3-C5	113.1
O2-C3-S9	103.9
O4-C3-C5	113.8
O4-C3-S9	108.9
C5-C3-S9	105.7
C3-C5-C6	113.4
C5-C6-C7	117.6
C5-C6-O8	119.9
C7-C6-O8	122.6
C3-S9-C10	103.0
C3-S9-O11	109.4
C3-S9-O12	105.1

### CC(C)[C@H](Cc1ccc(C#N)cc1)C(=O)O

bond	length (Å)
C1-C2	1.525
C2-C3	1.524
C2-C4	1.538
C4-C5	1.537
C5-C6	1.504
C6:C7	1.395
C7:C8	1.388
C8:C9	1.395
C9-C10	1.434
C10#N11	1.158
C9:C12	1.396
C12:C13	1.386
C4-C14	1.511
C14=O15	1.205
C14-O16	1.346
C13:C6	1.396
C1-H17	1.090
C1-H18	1.089
C1-H19	1.091
C2-H20	1.093
C3-H21	1.092
C3-H22	1.088
C3-H23	1.090
C4-H24	1.092
C5-H25	1.091
C5-H26	1.089
C7-H27	1.081
C8-H28	1.080
C12-H29	1.080
C13-H30	1.082
O16-H31	0.967

angle	value (degrees)
C1-C2-C3	110.0
C1-C2-C4	110.7
C3-C2-C4	111.5
C2-C4-C5	112.8
C2-C4-C14	109.1
C5-C4-C14	108.1
C4-C5-C6	112.2
C5-C6-C7	120.9
C5-C6-C13	120.3
C7-C6-C13	118.8
C6-C7-C8	120.8
C7-C8-C9	119.7
C8-C9-C10	120.0
C8-C9-C12	120.1